Reaction thermochemistry, computed (gas phase, 298.15 K, from a machine-learned potential, ±4 kJ/mol)

| reaction | heat of reaction (kJ/mol) | ΔG (kJ/mol) |
| --- | --- | --- |
| O=C(CC1CC1)N=Cc1ccncc1 + O[N+](=O)[O-] = O=C(CC1CC1)N=Cc1ccncc1[N+](=O)[O-] + O | -102.4 | -95.1 |